Computed geometry (gas phase, Å, at the energy minimum)

22
C8H10N2O2
H 4.154 0.132 0.600
C 0.160 0.339 -1.615
H -0.854 0.434 -1.977
C -2.962 -0.055 1.397
C 1.209 0.319 -2.529
N -1.891 0.021 0.409
H -2.055 -1.106 2.856
C 2.524 0.246 -2.097
H 3.348 0.229 -2.795
N -2.907 -1.165 2.315
C 0.436 0.282 -0.251
H 0.999 0.368 -3.588
H 1.945 0.193 1.255
O -0.357 0.529 1.978
C 2.794 0.202 -0.732
H -3.899 -0.087 0.846
H -2.043 -0.348 -0.510
C -0.623 0.291 0.808
H -2.904 -2.046 1.821
O 4.102 0.139 -0.358
C 1.757 0.220 0.189
H -2.933 0.862 1.979
SMILES: NCNC(=O)c1cccc(O)c1

31
C12H16N2O
C -3.324 1.194 -3.697
C 0.061 0.981 -0.506
N 2.360 -0.888 4.827
H 3.235 -2.372 0.273
C 0.680 0.118 1.724
C 1.791 -0.853 -0.179
C -2.402 1.013 -2.529
N -0.075 0.629 -1.814
H 3.004 -0.120 4.684
C -2.921 -0.190 -3.262
C 2.507 -1.683 0.677
O -0.434 2.000 -0.050
H -0.638 1.220 -3.715
C 1.382 -0.717 2.585
C 2.301 -1.621 2.050
H -4.336 1.513 -3.503
H -2.810 1.203 -1.546
H -2.230 -0.727 -3.896
H 2.860 -2.258 2.721
H 1.989 -0.886 -1.242
H 0.113 -0.327 -2.057
H -2.897 1.573 -4.614
C -0.954 1.388 -2.685
H 2.158 -0.923 5.816
H -3.663 -0.805 -2.777
H 0.645 0.299 4.298
H -0.807 2.440 -2.450
C 1.132 -0.655 4.071
H 0.427 -1.443 4.345
H -0.022 0.847 2.107
C 0.866 0.048 0.344
SMILES: NCc1cccc(C(=O)NCC2CC2)c1

28
C10H14N2O2
C -0.635 -0.534 -0.227
H 0.891 -1.319 3.658
C 1.135 -1.974 2.820
C 0.126 -1.757 1.720
H -0.008 4.461 -2.667
N 2.485 -1.632 2.380
C -1.962 -2.339 0.646
H 1.517 3.153 -1.494
H -2.842 -2.965 0.596
H 3.130 -1.693 3.155
H 0.775 1.570 -0.075
C -1.017 -2.549 1.645
H 1.080 2.121 -2.860
O -1.107 0.470 -2.327
N 0.361 1.540 -0.987
C -1.772 -1.337 -0.294
H -2.482 -1.166 -1.089
H 1.034 -3.002 3.183
H -1.399 2.096 -3.163
H -1.015 3.746 -1.405
H -1.164 -3.342 2.367
C -0.482 0.526 -1.271
O -1.254 3.037 -3.343
C 0.706 2.582 -1.944
H 2.801 -2.292 1.681
H 1.224 -0.176 0.827
C -0.436 3.525 -2.309
C 0.309 -0.750 0.775
SMILES: NCc1cccc(C(=O)NCCO)c1